Enthalpies of isomers of C8H12BN3O4 (calculated, isolated molecules, 298.15 K, ±3 kJ/mol)

isomer	relative enthalpy (kJ/mol)
COC(=O)c1[nH]cnc1C[C@]1(B(O)O)CN1	0.0
CC(C)(C)OB(O)c1cc(C(=O)O)nnn1	86.0